**Calculated tautomers (isolated molecules, 298.15 K, ±0.4 to 0.8 kcal/mol)**

| tautomer A | tautomer B | ΔH (A to B) (kcal/mol) | ΔG (A to B) (kcal/mol) |
| --- | --- | --- | --- |
| O=C(NCCc1ccccc1)c1cccc(Br)c1 | OC(=NCCc1ccccc1)c1cccc(Br)c1 | 13.1 | 13.5 |
| CC(=O)CC(=O)CCl | C=C(O)C=C(O)CCl | 15.0 | 16.0 |
| CC(=O)CC(=O)CCl | CC(=O)C=C(O)CCl | -3.0 | -2.3 |
| CC(=O)CC(=O)CCl | CC(=O)CC(O)=CCl | 7.2 | 7.5 |
| CC(=O)CC(=O)CCl | C=C(O)CC(=O)CCl | 11.7 | 12.4 |
| CCc1cccc2ccc(OC(C)=O)cc12 | C=C(O)Oc1ccc2cccc(CC)c2c1 | 24.2 | 24.7 |
| CC(=O)OCC(CC=O)B(O)O | C=C(O)OCC(C=CO)B(O)O | 35.7 | 35.7 |
| CC(=O)OCC(CC=O)B(O)O | C=C(O)OCC(CC=O)B(O)O | 25.3 | 25.8 |
| CC(=O)OCC(CC=O)B(O)O | CC(=O)OCC(C=CO)B(O)O | 10.0 | 8.9 |
| COc1ccc(OC(C)=O)nn1 | C=C(O)Oc1ccc(OC)nn1 | 20.8 | 21.8 |
| C#Cc1nc(P(C)CCCO)n[nH]1 | C#Cc1n[nH]c(P(C)CCCO)n1 | 1.0 | 1.2 |
| C#Cc1nc(P(C)CCCO)n[nH]1 | C#Cc1nnc(P(C)CCCO)[nH]1 | 4.6 | 4.1 |
| CC(=O)CC(Br)CCCO | CC(O)=CC(Br)CCCO | 10.5 | 10.8 |
| CC(=O)CC(Br)CCCO | C=C(O)CC(Br)CCCO | 11.8 | 12.8 |
| COC(=O)c1cc(O)on1 | COC(=O)c1cc(=O)o[nH]1 | -0.8 | -0.7 |
| COC(=O)c1cc(O)on1 | COC(=O)C1=NOC(=O)C1 | -4.5 | -4.6 |
| O=C(CCO)CC1CC1 | OCC=C(O)CC1CC1 | 9.9 | 10.3 |
| O=C(CCO)CC1CC1 | OCCC(O)=CC1CC1 | 9.8 | 10.0 |
| Cc1cc(C(F)(F)F)cc(CO)n1 | C=C1C=C(C(F)(F)F)C=C(CO)N1 | 21.3 | 21.6 |
| NCC=CC(N)C=O | N=C(C=CCN)CO | -1.1 | -0.8 |
| NCC=CC(N)C=O | NCC=CC(N)=CO | -1.5 | -1.1 |
| Fc1cc(OC(F)(F)F)[nH]n1 | Fc1cc(OC(F)(F)F)n[nH]1 | 0.7 | 0.9 |